Bonds broken and formed (computed, gas phase, 298.15 K, bond dissociation enthalpies in kJ/mol, ±2 kJ/mol)

COCC(C)(C)C#N + OO -> N#CO + COCC(C)(C)O
Broken: C-C in COCC(C)(C)C#N 496.6, O-O in OO 209.5
Formed: C-O in N#CO 491.9, C-O in COCC(C)(C)O 411.6
ΔH = 706.1 - 903.5 = -197.4 kJ/mol

CC(=O)OC1C=CC=C1 + BrBr -> CC(=O)OBr + BrC1C=CC=C1
Broken: O-C in CC(=O)OC1C=CC=C1 280.8, Br-Br in BrBr 192.5
Formed: O-Br in CC(=O)OBr 177.8, C-Br in BrC1C=CC=C1 213.2
ΔH = 473.3 - 391.0 = 82.3 kJ/mol